## Geometry (calculated, gas phase, Å, at the energy minimum)

### COc1ccc(/C=C\OCCC(=O)O)cc1, C12H14O4

30
COc1ccc(/C=C\OCCC(=O)O)cc1
H -0.6047 2.3840 2.5499
C 2.4597 0.5404 0.8090
C -0.4833 -0.4234 0.6755
H -5.6549 -1.2698 0.8133
O 2.3933 -0.6019 0.0705
H 2.9502 1.2297 -1.8101
H 1.6248 1.9709 2.0063
C 3.3838 -0.7019 -0.9419
C -0.9463 1.5062 2.0166
H 3.4533 0.9621 0.9234
H 0.2738 0.4119 -3.6891
H 4.3621 -0.4324 -0.5356
C -0.0060 0.7017 1.3534
C -2.7525 0.0821 1.3194
C -2.2953 1.2088 2.0043
O -4.0950 -0.1352 1.3622
H 3.8225 0.1309 -2.8737
C -1.8419 -0.7322 0.6532
O 1.3708 -1.3915 -2.8429
C 3.0371 0.1891 -2.1172
H -2.1670 -1.6108 0.1179
C -4.5796 -1.2684 0.6701
H -4.1572 -2.1895 1.0751
C 1.3996 1.0988 1.4060
H -4.3542 -1.2063 -0.3960
H 0.2068 -1.0714 0.1588
C 1.7509 -0.2534 -2.7655
O 1.0682 0.7835 -3.2845
H 3.3942 -1.7444 -1.2460
H -3.0131 1.8327 2.5172

Rotational constants (GHz): 0.840, 0.276, 0.232

### CP(C)c1cc(O)no1, C5H8NO2P

17
CP(C)c1cc(O)no1
N 1.8166 0.6148 1.4444
P -1.2958 -0.3579 -0.8233
H 0.3989 0.7112 -2.2521
H -0.9458 -2.2859 -2.2283
C -0.6837 0.7575 -2.1485
H -1.1478 0.4577 -3.0877
H -0.5606 -2.6568 -0.5463
C -0.4227 0.4958 1.7972
C 0.8647 0.7769 2.3226
C -0.4545 -1.9103 -1.3313
H 2.0684 1.2955 3.6604
C -0.1673 0.1453 0.5106
H -1.3722 0.5480 2.2957
H 0.6028 -1.7525 -1.5374
H -0.9828 1.7813 -1.9321
O 1.1170 1.1705 3.5791
O 1.1649 0.2088 0.2769

Rotational constants (GHz): 3.495, 0.769, 0.753

### C=C(CO/C=C\C#N)C(F)(F)F, C7H6F3NO

18
C=C(CO/C=C\C#N)C(F)(F)F
C -0.7735 1.5705 -0.2318
H -2.4259 2.7181 0.3371
C -0.0644 -1.2818 1.0835
F 1.9907 -2.5062 -1.3457
O 0.5078 1.2239 -0.0237
H 2.0334 0.1442 -0.7663
F -0.0185 -2.3412 -2.0986
N -0.3134 3.4495 2.6722
H -0.3665 -2.2354 1.4870
H -1.2650 1.1306 -1.0918
H 0.5963 0.1518 -1.7892
C -1.4122 2.4346 0.5669
F 0.3806 -3.5440 -0.3571
C 0.4890 -1.1946 -0.1211
C -0.7956 2.9955 1.7213
C 0.9471 0.0917 -0.7556
C 0.7063 -2.4107 -0.9695
H -0.2161 -0.3964 1.6823

Rotational constants (GHz): 2.403, 0.394, 0.383

### CC(C)CC(=O)/C=C/CC1CC1, C11H18O

30
CC(C)CC(=O)/C=C/CC1CC1
H -3.3375 -3.0373 1.8035
C -3.6860 -1.6726 -0.5563
H 1.9614 2.6853 -0.9173
H -4.0475 -0.8166 -1.1267
H 0.5218 1.6552 2.0961
H -1.9414 -2.1386 2.3963
H -4.5450 -2.2868 -0.2872
H -2.0397 0.3853 -0.4455
C 0.1555 1.1278 1.2226
H 5.3614 1.1901 -1.1402
C 0.8213 1.1852 0.0642
O -1.6184 0.4051 2.5499
C -1.7350 -0.3657 0.2906
H 2.3566 2.4716 0.7841
H -3.5829 -0.6242 1.3105
C 2.0996 1.9363 -0.1314
H 4.3346 2.6217 -1.5989
C 4.3727 1.5745 -1.3375
H -1.8249 -3.0799 0.9008
C -2.9242 -1.2312 0.6869
H -3.0453 -2.2667 -1.2112
H 3.6983 -0.3451 -2.2410
C 3.3774 0.6546 -1.9933
C -2.4779 -2.4404 1.4995
H 0.4481 0.6463 -0.8003
C 3.2267 1.0211 -0.5441
H 2.6780 1.0937 -2.6902
H -0.9736 -0.9776 -0.2023
H 3.4683 0.2465 0.1713
C -1.1023 0.3823 1.4473

Rotational constants (GHz): 1.773, 0.330, 0.300

### CC(C)CC(=O)/C=C\CC1CC1, C11H18O

30
CC(C)CC(=O)/C=C\CC1CC1
H 4.4154 -1.1762 -1.1570
H 3.4957 -1.0870 -2.6601
H -0.7678 3.0872 1.2966
H 2.6831 0.3808 0.0946
H -2.0873 1.4829 2.5959
H 2.0705 0.5576 -1.5286
C 0.3076 1.6005 0.3412
H -5.2556 0.8242 0.6153
H 1.0747 2.3187 0.0761
H 1.4920 -2.2248 0.9858
H 3.2361 -1.9190 0.9991
C 2.4051 -2.2955 0.3983
H -3.4949 2.5741 0.8042
O -0.2792 -0.6689 -0.0941
H 2.5949 -3.3487 0.1923
C 3.5782 -1.6107 -1.7072
C -0.7444 2.0289 1.0545
H -1.7019 0.1680 1.4770
H -4.0465 -0.4469 1.1071
C 1.9679 -0.0439 -0.6178
C -3.1558 1.5475 0.7466
H 3.8220 -2.6526 -1.9135
H -3.8212 1.4015 -1.3713
H 1.4677 -1.9178 -1.4831
C -1.9111 1.2320 1.5467
C 0.5655 0.2079 -0.1025
C 2.2915 -1.5035 -0.8987
C -4.2255 0.5020 0.6232
H -2.6109 0.1333 -0.8563
C -3.3656 0.8483 -0.5643

Rotational constants (GHz): 2.080, 0.379, 0.359

### C#COB(O)[C@H]1CN[C@]2(C)C[C@H](C#C)C[C@@H]2C1, C13H18BNO2

35
C#COB(O)[C@H]1CN[C@]2(C)C[C@H](C#C)C[C@@H]2C1
C 0.6434 -0.1665 -1.4969
C 1.7509 3.3252 -1.6130
H 0.5182 -2.2982 0.2659
C -3.2191 -1.9593 4.9423
H 2.4354 0.8953 -2.1085
B -0.9743 -1.3702 2.4583
C -0.6122 0.5440 -0.9560
H -2.0829 0.4330 0.6154
H 0.0958 2.6424 -2.6528
H -0.9140 2.6678 -0.4933
H 0.1151 0.3334 1.7304
C -1.2892 -0.1889 0.1979
C 0.3112 -1.3821 -2.3586
N 1.4995 -0.4891 -0.3466
C 2.5751 4.1795 -1.3988
C -2.7010 -1.3815 4.0230
H -3.7137 -2.4230 5.7573
H -1.7732 -1.0917 -0.1886
C -0.1093 1.9477 -0.6372
H 1.6300 -1.5709 1.4155
O -2.1173 -0.7783 3.0275
H 1.2208 0.7849 -3.3781
H -1.0274 -2.9009 3.6571
H 2.3557 -0.9121 -0.6827
H 3.3004 4.9309 -1.2101
H 0.5127 1.9369 0.2561
H -0.3168 -1.0934 -3.2022
C 0.7581 2.2858 -1.8607
H -0.2168 -2.1504 -1.7945
H -1.3250 0.6204 -1.7848
O -0.5110 -2.5469 2.9231
H 1.2268 -1.8251 -2.7551
C 0.8776 -1.3381 0.6629
C -0.2887 -0.5883 1.2932
C 1.3651 0.9276 -2.3073

Rotational constants (GHz): 0.976, 0.229, 0.210